**House cut from calcium oxide, Ca32O32, heated, 1.5 ps at each temperature, calculated**

temperature (K)  bonds left from before heating  pieces  outcome
300              100%                            1       holds its shape
700              100%                            1       holds its shape
1100             98%                             1       holds its shape
1600             99%                             1       holds its shape
2200             97%                             1       holds its shape

**Skateboard cut from silver chloride, Ag24Cl24**

Root-mean-square spreads of the atoms along three axes (Å): as cut 4.4 × 4.2 × 1.9, relaxed 3.2 × 2.8 × 2.3

Energy released: 17.1 eV, ±2%